# Calculated bonds broken and formed (isolated molecules, 298.15 K, bond dissociation enthalpies in kcal/mol, from a machine-learned potential, ±0.6 kcal/mol)

CC(=O)Nc1ccnc([N+](=O)[O-])c1 + C → CC + O=CNc1ccnc([N+](=O)[O-])c1; broken C-C in CC(=O)Nc1ccnc([N+](=O)[O-])c1 89.6, C-H in C 104.7; formed C-C in CC 90.0, C-H in O=CNc1ccnc([N+](=O)[O-])c1 94.9; ΔH 194.3 - 184.9 = 9.4 kcal/mol

CC(=O)Nc1ccncc1 + O → ONc1ccncc1 + CC=O; broken N-C in CC(=O)Nc1ccncc1 86.5, O-H in O 118.6; formed N-O in ONc1ccncc1 54.1, C-H in CC=O 89.1; ΔH 205.1 - 143.2 = 61.9 kcal/mol

CC(=O)Oc1cc(-c2ccccc2)ccn1 + CCl → Cc1ccccc1 + CC(=O)Oc1cc(Cl)ccn1; broken C-C in CC(=O)Oc1cc(-c2ccccc2)ccn1 118.6, C-Cl in CCl 83.6; formed C-C in Cc1ccccc1 103.0, C-Cl in CC(=O)Oc1cc(Cl)ccn1 96.1; ΔH 202.2 - 199.1 = 3.1 kcal/mol

CC(=O)Oc1cc(C(C)(C)C)ccn1 + C → CC + CC(C)(C)c1ccnc(OC=O)c1; broken C-C in CC(=O)Oc1cc(C(C)(C)C)ccn1 92.1, C-H in C 104.7; formed C-C in CC 90.0, C-H in CC(C)(C)c1ccnc(OC=O)c1 97.3; ΔH 196.8 - 187.3 = 9.5 kcal/mol

CC(=O)Oc1cc(Cc2ccccc2)ccn1 + S → CC(=O)S + Oc1cc(Cc2ccccc2)ccn1; broken C-O in CC(=O)Oc1cc(Cc2ccccc2)ccn1 80.5, S-H in S 90.9; formed C-S in CC(=O)S 74.1, O-H in Oc1cc(Cc2ccccc2)ccn1 96.8; ΔH 171.4 - 170.9 = 0.5 kcal/mol